Bonds broken and formed (calculated, gas phase, 298.15 K, bond dissociation enthalpies in kJ/mol, ±3 kJ/mol):

NC(C(=O)NCc1ccccc1)C1CC1 + C (methane) → CC(=O)C(N)C1CC1 + NCc1ccccc1 (aminomethylbenzene)
Broken: C-N in NC(C(=O)NCc1ccccc1)C1CC1 410.5, C-H in C (methane) 438.0
Formed: C-C in CC(=O)C(N)C1CC1 354.0, N-H in NCc1ccccc1 (aminomethylbenzene) 418.4
ΔH = 848.5 - 772.4 = 76.1 kJ/mol